Calculated conformers of N#CN(N)[C@H]1[C@](O)([C@@H](c2ccns2)[N+](=O)[O-])CO[C@]1(Br)B(O)O (gas phase, atoms numbered as in the SMILES, hydrogens last, ±0.4 kJ/mol)

| conformer | shape | ΔE (kJ/mol) |
| --- | --- | --- |
| 1 | C2-N3-N4-H24 81°; C2-N3-C5-C6 90°; C5-C6-O7-H27 -167°; C5-C6-C8-C9 63°; C6-C8-C9-C10 35°; hydrogen bond O7-H···O16 1.90 Å | 0.00 |
| 2 | C2-N3-N4-H24 52°; C2-N3-C5-C6 -55°; C5-C6-O7-H27 175°; C5-C6-C8-C9 61°; C6-C8-C9-C10 45°; hydrogen bond O7-H···O15 2.04 Å | 6.59 |
| 3 | C2-N3-N4-H24 -70°; C2-N3-C5-C6 -49°; C5-C6-O7-H27 177°; C5-C6-C8-C9 68°; C6-C8-C9-C10 -142°; hydrogen bond O7-H···O15 2.03 Å; hydrogen bond O22-H···O18 2.25 Å | 10.67 |
| 4 | C2-N3-N4-H24 -58°; C2-N3-C5-C6 -51°; C5-C6-O7-H27 -63°; C5-C6-C8-C9 55°; C6-C8-C9-C10 -100° | 17.35 |
| 5 | C2-N3-N4-H24 -86°; C2-N3-C5-C6 52°; C5-C6-O7-H27 180°; C5-C6-C8-C9 175°; C6-C8-C9-C10 -90° | 32.98 |